# Computed electron affinities of radicals (gas phase, 298.15 K, machine-learned potential, ±0.02 eV)

radical	anion	electron affinity (eV)
COC(=O)c1ccc(N([NH])C=NO)nc1	COC(=O)c1ccc(N([NH-])C=NO)nc1	1.571
[CH2]C(=O)N1CCC(F)CC1=O	[CH2-]C(=O)N1CCC(F)CC1=O	2.109
COC(=O)c1ccc(N(N)C=N[O])nc1	COC(=O)c1ccc(N(N)C=N[O-])nc1	2.366
CC(=O)N1CCC(F)[CH]C1=O	CC(=O)N1CCC(F)[CH-]C1=O	2.629